# Computed conformers of CC(=O)N[C@H]1C[C@H]2CCCCC[C@H](C(=O)Oc3cnns3)[C@@H]2C1 (gas phase, atoms numbered as in the SMILES, hydrogens last, machine-learned potential, ±0.1 kcal/mol)

conformer	shape	ΔE (kcal/mol)
1	C1-C2-N4-C5 -178°; C2-N4-C5-C6 170°; C12-C13-C14-O15 -48°; C13-C14-O16-C17 177°; C14-O16-C17-C18 -179°	0.00
2	C1-C2-N4-C5 -180°; C2-N4-C5-C6 -67°; C12-C13-C14-O15 -11°; C13-C14-O16-C17 170°; C14-O16-C17-C18 -169°	0.67
3	C1-C2-N4-C5 -179°; C2-N4-C5-C6 -178°; C12-C13-C14-O15 -6°; C13-C14-O16-C17 173°; C14-O16-C17-C18 -104°	1.95
4	C1-C2-N4-C5 179°; C2-N4-C5-C6 78°; C12-C13-C14-O15 -15°; C13-C14-O16-C17 175°; C14-O16-C17-C18 -3°	2.65
5	C1-C2-N4-C5 -177°; C2-N4-C5-C6 168°; C12-C13-C14-O15 -49°; C13-C14-O16-C17 176°; C14-O16-C17-C18 1°	2.82